Distorted molecules, calculated positions (Å), displacements from the relaxed shape (Å), forces (eV/Å, ±0.009) and work on the way back, half of force times distance (eV). Atoms in the order of the SMILES, hydrogens last

# N#CC/C=C\C(=O)CCC(=O)O

atom,x (Å),y (Å),z (Å),dx (Å),dy (Å),dz (Å),Fx (eV/Å),Fy (eV/Å),Fz (eV/Å),work (eV)
N1,-3.418,4.080,0.121,0.103,-0.075,-0.109,-1.281,0.539,0.165,0.095
C2,-2.822,3.104,0.003,-0.039,-0.179,-0.045,-0.097,3.264,0.274,0.296
C3,-1.805,2.210,-0.138,0.059,0.044,0.026,-4.143,-7.551,-0.666,0.297
C4,-2.192,0.913,0.881,-0.115,-0.159,0.031,2.297,7.796,-7.040,0.861
C5,-1.462,-0.052,0.933,-0.080,0.019,0.022,4.854,-9.278,1.923,0.261
C6,-0.291,-0.270,-0.024,-0.001,0.157,-0.002,-6.448,-18.146,25.572,1.447
O7,-0.051,0.227,-0.863,-0.086,-0.068,0.084,7.098,17.360,-26.780,2.020
C8,0.498,-1.600,0.329,0.105,0.153,0.105,-5.619,-1.815,-6.537,0.777
C9,1.702,-1.854,-0.404,0.085,0.075,0.243,-10.522,-13.596,-8.058,1.936
C10,2.611,-1.056,-0.296,-0.091,-0.094,-0.037,16.634,11.107,1.369,1.304
O11,2.885,-0.403,0.650,0.159,-0.087,-0.105,-1.676,2.051,5.165,0.494
O12,3.650,-0.785,-1.210,-0.034,0.134,-0.034,1.245,-0.916,-2.009,0.048
H13,-0.837,2.325,-0.230,0.000,-0.205,-0.108,4.843,2.100,0.938,0.266
H14,-1.868,1.761,-1.164,0.125,-0.022,0.011,-0.745,0.102,0.514,0.045
H15,-2.832,1.122,1.514,0.022,-0.118,-0.070,-6.478,1.883,5.579,0.378
H16,-1.680,-0.919,1.718,-0.063,-0.137,0.028,0.642,1.873,-1.749,0.173
H17,0.484,-1.628,1.262,-0.170,0.187,-0.019,0.488,-1.019,8.148,0.214
H18,-0.580,-2.625,-0.071,-0.242,-0.082,-0.102,3.030,2.772,1.161,0.539
H19,2.024,-3.086,-0.587,-0.001,-0.150,-0.036,-0.567,3.488,1.071,0.281
H20,1.457,-1.729,-1.566,0.075,0.045,0.132,-0.103,-0.267,1.743,-0.105
H21,4.458,-0.270,-0.768,0.118,0.024,0.077,-3.453,-1.746,-0.783,0.255

Sum of the work: 11.882 eV. Energy above the relaxed shape: 11.462 eV

# CC(=O)[C@H](O)/C=C\Oc1ccccc1

atom,x (Å),y (Å),z (Å),dx (Å),dy (Å),dz (Å),Fx (eV/Å),Fy (eV/Å),Fz (eV/Å),work (eV)
C1,-0.681,3.025,-1.205,0.003,-0.011,-0.003,0.192,-0.860,-0.132,-0.005
C2,-1.550,3.078,0.025,0.006,-0.019,0.009,-0.239,0.632,0.331,0.005
O3,-2.226,4.052,0.311,0.027,-0.002,0.028,0.199,-0.356,-0.248,0.000
C4,-1.563,1.892,0.986,-0.003,-0.001,0.032,-0.655,-1.022,-1.183,0.017
O5,-2.407,2.117,2.079,-0.008,-0.029,0.031,0.196,0.329,-0.265,0.010
C6,-0.189,1.575,1.409,-0.012,0.013,-0.018,1.967,-1.109,0.826,0.026
C7,0.601,0.584,0.904,0.008,-0.030,0.004,-1.780,1.960,0.400,0.036
O8,0.207,-0.083,-0.210,0.003,-0.001,0.004,-0.045,-0.440,-0.209,0.000
C9,0.629,-1.394,-0.309,-0.010,-0.009,0.000,0.188,0.714,-1.749,0.004
C10,0.804,-1.880,-1.622,-0.004,0.013,-0.030,0.357,-1.714,1.243,0.031
C11,1.216,-3.227,-1.776,0.002,-0.018,-0.022,-0.328,1.515,0.692,0.022
C12,1.457,-4.012,-0.648,0.001,0.002,-0.005,0.284,-0.529,0.119,0.001
C13,1.319,-3.494,0.633,0.042,0.001,0.001,-0.338,0.616,-0.114,0.007
C14,0.906,-2.149,0.785,0.044,0.028,-0.024,-0.097,-1.375,2.078,0.046
H15,0.333,3.329,-0.951,0.008,-0.010,-0.030,0.040,0.010,0.244,0.004
H16,-0.581,1.983,-1.605,0.040,-0.037,-0.017,-0.285,0.935,0.264,0.025
H17,-1.038,3.739,-1.938,0.024,0.019,0.017,-0.197,-0.158,-0.112,0.005
H18,-1.968,1.036,0.377,-0.029,-0.014,0.013,0.398,0.515,0.373,0.007
H19,-2.799,2.975,1.864,-0.004,-0.037,-0.009,-0.210,0.186,0.253,0.004
H20,0.209,2.137,2.277,0.005,0.004,0.015,-0.298,-0.343,-0.683,0.007
H21,1.575,0.376,1.277,-0.002,0.006,-0.002,0.623,-0.215,0.232,0.002
H22,0.617,-1.254,-2.455,-0.005,-0.002,-0.013,-0.138,0.497,-0.585,-0.004
H23,1.386,-3.623,-2.753,0.036,-0.017,-0.003,-0.041,-0.171,-0.410,-0.001
H24,1.773,-5.047,-0.779,-0.003,-0.009,-0.006,-0.089,0.274,0.032,0.001
H25,1.479,-4.113,1.521,0.030,0.002,0.021,0.000,0.260,-0.413,0.004
H26,0.693,-1.779,1.813,0.002,0.003,0.013,0.296,-0.150,-0.988,0.006

Sum of the work: 0.259 eV. Energy above the relaxed shape: 0.262 eV

# C=C[C@H](CC#N)O/C=C\Cc1ccccc1

atom,x (Å),y (Å),z (Å),dx (Å),dy (Å),dz (Å),Fx (eV/Å),Fy (eV/Å),Fz (eV/Å),work (eV)
C1,-0.497,-0.337,2.884,0.055,0.062,-0.021,1.312,-4.877,-1.773,0.096
C2,0.110,-0.424,1.648,0.078,-0.058,-0.061,-2.437,3.164,2.296,0.257
C3,0.674,-1.622,1.019,0.030,-0.052,-0.048,-0.125,0.178,-0.390,-0.003
C4,2.175,-1.483,0.952,0.017,-0.055,0.039,-2.174,3.839,0.498,0.114
C5,2.827,-1.437,2.206,-0.003,-0.021,-0.003,2.525,-0.412,4.701,0.007
N6,3.404,-1.467,3.250,0.057,-0.044,0.007,-1.908,0.188,-3.342,0.070
O7,0.174,-1.734,-0.418,-0.004,0.004,-0.148,1.298,-0.449,3.250,0.244
C8,-1.156,-1.967,-0.389,0.012,-0.010,-0.017,-1.255,-0.096,-0.419,0.003
C9,-1.903,-1.421,-1.345,-0.037,0.003,0.026,0.457,0.146,-1.413,0.027
C10,-1.211,-0.477,-2.386,0.048,-0.004,-0.013,-4.285,0.151,0.142,0.104
C11,-0.700,0.719,-1.723,0.004,-0.056,0.001,-0.398,2.950,0.499,0.083
C12,-1.566,1.672,-1.043,-0.021,0.036,-0.026,1.577,-2.394,-0.314,0.056
C13,-1.041,2.743,-0.341,-0.002,-0.026,0.050,-0.520,1.560,-0.515,0.033
C14,0.307,3.128,-0.435,-0.013,0.068,0.026,-1.028,-4.839,-1.898,0.183
C15,1.107,2.183,-1.141,-0.059,-0.029,0.028,0.618,1.817,-0.205,0.047
C16,0.625,1.102,-1.862,-0.028,0.023,-0.068,0.789,-1.472,0.308,0.038
H17,-0.637,-1.312,3.463,-0.016,0.008,-0.006,0.364,1.299,-0.685,-0.004
H18,-1.010,0.443,3.318,-0.047,-0.050,-0.036,-0.502,2.071,0.420,0.048
H19,0.088,0.583,1.154,-0.013,0.026,0.012,0.536,-1.279,-0.279,0.022
H20,0.468,-2.483,1.675,0.054,-0.018,0.021,-0.482,-0.165,-0.804,0.020
H21,2.506,-2.188,0.368,-0.033,0.071,0.049,2.163,-4.142,-2.906,0.254
H22,2.368,-0.564,0.413,-0.007,-0.063,0.032,0.166,0.440,-0.069,0.016
H23,-1.617,-2.595,0.383,-0.016,0.009,0.000,0.624,0.113,-0.140,0.004
H24,-2.935,-1.754,-1.482,-0.025,-0.064,-0.034,0.355,0.377,0.164,0.019
H25,-2.023,-0.139,-3.144,-0.005,0.053,-0.041,1.207,-0.641,1.116,0.043
H26,-0.457,-0.925,-2.942,0.001,0.044,-0.020,1.313,-1.115,-0.823,0.016
H27,-2.590,1.355,-0.981,0.010,-0.053,-0.036,-0.428,0.381,0.173,0.015
H28,-1.736,3.452,0.113,-0.031,0.028,-0.041,0.097,-0.360,0.134,0.009
H29,0.667,3.964,0.014,-0.048,0.025,-0.012,1.106,2.140,1.196,0.007
H30,2.159,2.362,-1.292,-0.064,-0.069,-0.060,0.246,0.322,0.283,0.027
H31,1.369,0.423,-2.408,0.053,0.009,-0.074,-1.209,1.101,0.798,0.057

Sum of the work: 1.912 eV. Energy above the relaxed shape: 1.915 eV

# CC(=O)N[C@H]1CC[C@@H]1c1ccc(Cl)cc1

atom,x (Å),y (Å),z (Å),dx (Å),dy (Å),dz (Å),Fx (eV/Å),Fy (eV/Å),Fz (eV/Å),work (eV)
C1,-1.969,-1.421,-3.310,0.011,-0.012,0.016,-0.156,0.720,-0.464,0.009
C2,-1.616,-1.314,-1.859,0.008,-0.013,0.005,-0.890,0.841,1.456,0.005
O3,-2.452,-1.025,-0.978,0.012,0.027,0.037,1.000,-0.635,-1.352,0.028
N4,-0.304,-1.461,-1.567,0.008,0.039,-0.004,0.728,-0.692,0.055,0.011
C5,0.232,-1.449,-0.214,0.019,-0.034,0.014,-0.063,1.305,-1.412,0.033
C6,1.345,-2.359,0.184,-0.015,0.006,0.025,2.251,-0.969,-1.992,0.045
C7,1.936,-1.226,1.032,0.004,0.000,0.001,-0.439,0.105,0.901,0.000
C8,1.106,-0.252,0.177,-0.011,-0.027,0.007,0.492,0.972,-0.206,0.017
C9,0.533,0.988,0.814,0.001,-0.006,-0.002,0.250,0.479,0.645,0.002
C10,-0.831,1.272,0.774,0.004,0.011,-0.004,0.194,-0.985,-0.145,0.005
C11,-1.370,2.374,1.394,-0.014,-0.025,0.006,0.856,1.099,0.400,0.019
C12,-0.517,3.266,2.040,-0.017,-0.005,-0.004,0.333,0.760,0.665,0.006
Cl13,-1.162,4.750,2.825,-0.021,0.063,0.015,0.330,-1.099,-0.597,0.043
C14,0.867,3.044,2.125,0.000,0.018,0.027,-0.517,-1.176,-0.732,0.020
C15,1.378,1.886,1.516,0.006,-0.005,0.034,0.152,-0.331,-0.743,0.011
H16,-1.128,-1.679,-3.958,0.003,-0.018,-0.001,-0.080,0.089,0.178,0.001
H17,-2.738,-2.162,-3.433,0.012,0.006,0.005,-0.320,-0.291,-0.006,0.003
H18,-2.397,-0.451,-3.634,0.003,0.009,0.015,0.287,-0.560,0.179,0.001
H19,0.341,-1.670,-2.327,0.011,-0.010,-0.009,-0.371,0.096,0.449,0.005
H20,-0.563,-1.523,0.462,0.063,-0.019,0.002,-1.402,-0.148,0.858,0.042
H21,1.107,-3.327,0.591,0.009,-0.021,-0.043,-0.054,-0.197,0.337,0.005
H22,2.040,-2.536,-0.723,0.035,0.024,-0.025,-0.983,0.199,1.260,0.031
H23,1.529,-1.251,2.054,-0.010,0.013,0.008,0.173,0.006,-0.272,0.002
H24,3.005,-1.056,1.085,-0.005,0.049,0.021,0.111,-0.237,-0.096,0.007
H25,1.711,0.058,-0.695,-0.006,0.001,0.005,-0.187,-0.234,0.180,-0.001
H26,-1.496,0.565,0.300,0.016,-0.015,0.025,-0.120,0.016,-0.175,0.003
H27,-2.403,2.596,1.344,0.013,-0.008,-0.015,-0.828,0.047,-0.002,0.006
H28,1.535,3.703,2.630,0.017,-0.012,0.014,0.109,0.488,0.276,0.000
H29,2.469,1.674,1.477,0.033,-0.021,-0.047,-0.858,0.334,0.357,0.026

Sum of the work: 0.383 eV. Energy above the relaxed shape: 0.384 eV